## Calculated conformers (gas phase, atoms numbered as in the SMILES, hydrogens last, from a machine-learned potential, ±0.4 kJ/mol)

### CS[C@@H]1C[C@@H](OCC2CCC2)O[C@H]1C(=O)c1nnno1

| conformer | shape | energy above the lowest (kJ/mol) |
| --- | --- | --- |
| 1 | C1-S2-C3-C4 69°; C4-C5-O6-C7 177°; C5-O6-C7-C8 179°; O6-C7-C8-C9 69°; O12-C13-C14-O15 28° | 0.00 |
| 2 | C1-S2-C3-C4 -70°; C4-C5-O6-C7 178°; C5-O6-C7-C8 179°; O6-C7-C8-C9 67°; O12-C13-C14-O15 24° | 2.68 |
| 3 | C1-S2-C3-C4 -67°; C4-C5-O6-C7 178°; C5-O6-C7-C8 -178°; O6-C7-C8-C9 54°; O12-C13-C14-O15 25° | 3.16 |
| 4 | C1-S2-C3-C4 -68°; C4-C5-O6-C7 -170°; C5-O6-C7-C8 83°; O6-C7-C8-C9 65°; O12-C13-C14-O15 143° | 6.62 |
| 5 | C1-S2-C3-C4 57°; C4-C5-O6-C7 -175°; C5-O6-C7-C8 -176°; O6-C7-C8-C9 -171°; O12-C13-C14-O15 -7° | 10.82 |

### CS[C@@H]1C[C@H](OCC2CCC2)O[C@@H]1C(=O)c1nnno1

| conformer | shape | energy above the lowest (kJ/mol) |
| --- | --- | --- |
| 1 | C1-S2-C3-C4 48°; C4-C5-O6-C7 -180°; C5-O6-C7-C8 -173°; O6-C7-C8-C9 -173°; O12-C13-C14-O15 -14° | 0.00 |
| 2 | C1-S2-C3-C4 -120°; C4-C5-O6-C7 172°; C5-O6-C7-C8 93°; O6-C7-C8-C9 65°; O12-C13-C14-O15 0° | 0.54 |
| 3 | C1-S2-C3-C4 -147°; C4-C5-O6-C7 173°; C5-O6-C7-C8 -180°; O6-C7-C8-C9 -52°; O12-C13-C14-O15 161° | 2.03 |
| 4 | C1-S2-C3-C4 55°; C4-C5-O6-C7 -179°; C5-O6-C7-C8 -72°; O6-C7-C8-C9 -61°; O12-C13-C14-O15 -4° | 4.92 |
| 5 | C1-S2-C3-C4 -169°; C4-C5-O6-C7 175°; C5-O6-C7-C8 -174°; O6-C7-C8-C9 69°; O12-C13-C14-O15 136° | 7.77 |

### CN(C)C[P@@](C)[C@@]1(B(O)O)C[C@@H]2CNCN[C@@H]2C1

| conformer | shape | energy above the lowest (kJ/mol) |
| --- | --- | --- |
| 1 | C1-N2-C4-P5 75°; N2-C4-P5-C6 80°; C4-P5-C7-B8 -43°; P5-C7-B8-O9 -85°; C7-B8-O9-H30 -3°; C11 on C12 axial; C18 on C17 equatorial | 0.00 |
| 2 | C1-N2-C4-P5 75°; N2-C4-P5-C6 80°; C4-P5-C7-B8 -40°; P5-C7-B8-O9 98°; C7-B8-O9-H30 -177°; C11 on C12 axial; C18 on C17 equatorial | 10.41 |
| 3 | C1-N2-C4-P5 164°; N2-C4-P5-C6 172°; C4-P5-C7-B8 -47°; P5-C7-B8-O9 95°; C7-B8-O9-H30 -179°; C11 on C12 axial; C18 on C17 equatorial | 12.70 |
| 4 | C1-N2-C4-P5 -58°; N2-C4-P5-C6 101°; C4-P5-C7-B8 -44°; P5-C7-B8-O9 100°; C7-B8-O9-H30 -177°; C11 on C12 axial; C18 on C17 equatorial | 15.38 |

### CN(C)C[P@@](C)[C@@]1(B(O)O)C[C@@H]2CNCN[C@H]2C1

| conformer | shape | energy above the lowest (kJ/mol) |
| --- | --- | --- |
| 1 | C1-N2-C4-P5 -64°; N2-C4-P5-C6 111°; C4-P5-C7-B8 80°; P5-C7-B8-O9 91°; C7-B8-O9-H30 -175°; C11 on C12 equatorial; C18 on C17 equatorial | 0.00 |
| 2 | C1-N2-C4-P5 -61°; N2-C4-P5-C6 104°; C4-P5-C7-B8 -44°; P5-C7-B8-O9 96°; C7-B8-O9-H30 3° | 7.25 |
| 3 | C1-N2-C4-P5 154°; N2-C4-P5-C6 -166°; C4-P5-C7-B8 67°; P5-C7-B8-O9 55°; C7-B8-O9-H30 172° | 8.05 |
| 4 | C1-N2-C4-P5 155°; N2-C4-P5-C6 -166°; C4-P5-C7-B8 67°; P5-C7-B8-O9 -139°; C7-B8-O9-H30 -173° | 13.29 |
| 5 | C1-N2-C4-P5 75°; N2-C4-P5-C6 80°; C4-P5-C7-B8 -41°; P5-C7-B8-O9 94°; C7-B8-O9-H30 -178° | 17.38 |

### CN(C)C[P@@](C)[C@]1(B(O)O)C[C@@H]2CNCN[C@@H]2C1

| conformer | shape | energy above the lowest (kJ/mol) |
| --- | --- | --- |
| 1 | C1-N2-C4-P5 75°; N2-C4-P5-C6 79°; C4-P5-C7-B8 -46°; P5-C7-B8-O9 90°; C7-B8-O9-H30 2°; C11 on C12 axial; C18 on C17 equatorial | 0.00 |
| 2 | C1-N2-C4-P5 163°; N2-C4-P5-C6 176°; C4-P5-C7-B8 -46°; P5-C7-B8-O9 93°; C7-B8-O9-H30 -180°; C11 on C12 axial; C18 on C17 equatorial | 16.92 |

### CC(=O)O/C=C/[C@@H](C=O)Oc1ccccc1

| conformer | shape | energy above the lowest (kJ/mol) |
| --- | --- | --- |
| 1 | C1-C2-O4-C5 -179°; C2-O4-C5-C6 -176°; C5-C6-C7-C8 115°; C6-C7-C8-O9 -98°; C6-C7-O10-C11 171° | 0.00 |
| 2 | C1-C2-O4-C5 -179°; C2-O4-C5-C6 -173°; C5-C6-C7-C8 108°; C6-C7-C8-O9 -77°; C6-C7-O10-C11 75° | 1.89 |
| 3 | C1-C2-O4-C5 179°; C2-O4-C5-C6 176°; C5-C6-C7-C8 20°; C6-C7-C8-O9 -90°; C6-C7-O10-C11 169° | 3.83 |
| 4 | C1-C2-O4-C5 179°; C2-O4-C5-C6 -179°; C5-C6-C7-C8 107°; C6-C7-C8-O9 117°; C6-C7-O10-C11 75° | 6.90 |